Conformers (computed, isolated molecules, atoms numbered as in the SMILES, hydrogens last, from a machine-learned potential, ±0.1 kcal/mol)

**COC(=O)CC(=O)[N+](=O)[O-]**

conformer,shape,energy above the lowest (kcal/mol)
1,C1-O2-C3-O4 1°; O2-C3-C5-C6 163°; C3-C5-C6-O7 120°; C5-C6-N8-O9 168°,0.00
2,C1-O2-C3-O4 3°; O2-C3-C5-C6 19°; C3-C5-C6-O7 -120°; C5-C6-N8-O9 10°,0.04
3,C1-O2-C3-O4 -3°; O2-C3-C5-C6 -81°; C3-C5-C6-O7 1°; C5-C6-N8-O9 178°,1.25

**CC(C)(C)N1CC[C@H](C(=O)OCCN)N1**

conformer,shape,energy above the lowest (kcal/mol)
1,C1-C2-N5-C6 -67°; C7-C8-C9-O10 -89°; C8-C9-O11-C12 -176°; C9-O11-C12-C13 177°; O11-C12-C13-N14 -64°,0.00
2,C1-C2-N5-C6 173°; C7-C8-C9-O10 -86°; C8-C9-O11-C12 -177°; C9-O11-C12-C13 -87°; O11-C12-C13-N14 -64°,0.24
3,C1-C2-N5-C6 -66°; C7-C8-C9-O10 -90°; C8-C9-O11-C12 -177°; C9-O11-C12-C13 175°; O11-C12-C13-N14 179°,1.10
4,C1-C2-N5-C6 67°; C7-C8-C9-O10 -92°; C8-C9-O11-C12 -177°; C9-O11-C12-C13 -85°; O11-C12-C13-N14 180°,1.74
5,C1-C2-N5-C6 67°; C7-C8-C9-O10 -132°; C8-C9-O11-C12 176°; C9-O11-C12-C13 176°; O11-C12-C13-N14 64°; hydrogen bond N15-H···O10 2.22 Å,2.09

**CS(=O)(=O)OCc1ccco1**

conformer,shape,energy above the lowest (kcal/mol)
1,C1-S2-O5-C6 92°; S2-O5-C6-C7 -108°; O5-C6-C7-C8 -100°,0.00
2,C1-S2-O5-C6 92°; S2-O5-C6-C7 -96°; O5-C6-C7-C8 -91°,0.04
3,C1-S2-O5-C6 177°; S2-O5-C6-C7 -179°; O5-C6-C7-C8 -103°,0.49
4,C1-S2-O5-C6 151°; S2-O5-C6-C7 69°; O5-C6-C7-C8 -103°,0.60
5,C1-S2-O5-C6 -167°; S2-O5-C6-C7 102°; O5-C6-C7-C8 -92°,0.90

**C=C[C@H](O/C=C/[C@@H]1CO1)C(C)C**

conformer,shape,energy above the lowest (kcal/mol)
1,C1-C2-C3-O4 -119°; C2-C3-O4-C5 71°; C3-O4-C5-C6 -177°; C5-C6-C7-C8 72°; C2-C3-C10-C11 178°,0.00
2,C1-C2-C3-O4 -130°; C2-C3-O4-C5 79°; C3-O4-C5-C6 -1°; C5-C6-C7-C8 -37°; C2-C3-C10-C11 176°,0.36
3,C1-C2-C3-O4 -134°; C2-C3-O4-C5 154°; C3-O4-C5-C6 1°; C5-C6-C7-C8 73°; C2-C3-C10-C11 -73°,0.70